**Effects of one substituent, calculated (isolated molecules, 298.15 K, machine-learned potential, ±0.6 kcal/mol)**

**Bond dissociation enthalpy**

substituent	molecule	product	bond dissociation enthalpy (kcal/mol)
2-furyl	BrC(CC1CCC1)c1ccco1	Br[C](CC1CCC1)c1ccco1 + [H]	84.5
methoxycarbonyl	COC(=O)C(Br)CC1CCC1	COC(=O)[C](Br)CC1CCC1 + [H]	90.6
silyl	[SiH3]C(Br)CC1CCC1	[SiH3][C](Br)CC1CCC1 + [H]	93.3
tert-butyl	CC(C)(C)C(Br)CC1CCC1	CC(C)(C)[C](Br)CC1CCC1 + [H]	97.2
H	BrCCC1CCC1	Br[CH]CC1CCC1 + [H]	98.8
acetoxy	CC(=O)OC(Br)CC1CCC1	CC(=O)O[C](Br)CC1CCC1 + [H]	100.2

substituent	molecule	product	bond dissociation enthalpy (kcal/mol)
phenyl	O=C(O)c1ccnc(-c2ccccc2)c1	O=C(O)c1[c]c(-c2ccccc2)ncc1 + [H]	112.8
tert-butyl	CC(C)(C)c1cc(C(=O)O)ccn1	CC(C)(C)c1[c]c(C(=O)O)ccn1 + [H]	113.0
ethyl	CCc1cc(C(=O)O)ccn1	CCc1[c]c(C(=O)O)ccn1 + [H]	114.0
isopropyl	CC(C)c1cc(C(=O)O)ccn1	CC(C)c1[c]c(C(=O)O)ccn1 + [H]	114.0
benzyl	O=C(O)c1ccnc(Cc2ccccc2)c1	O=C(O)c1[c]c(Cc2ccccc2)ncc1 + [H]	114.1
cyclopropyl	O=C(O)c1ccnc(C2CC2)c1	O=C(O)c1[c]c(C2CC2)ncc1 + [H]	114.2
amino	Nc1cc(C(=O)O)ccn1	Nc1[c]c(C(=O)O)ccn1 + [H]	114.3
H	O=C(O)c1ccncc1	O=C(O)c1[c]cncc1 + [H]	114.5
methylthio	CSc1cc(C(=O)O)ccn1	CSc1[c]c(C(=O)O)ccn1 + [H]	114.8
mercapto	O=C(O)c1ccnc(S)c1	O=C(O)c1[c]c(S)ncc1 + [H]	114.8
acetamido	CC(=O)Nc1cc(C(=O)O)ccn1	CC(=O)Nc1[c]c(C(=O)O)ccn1 + [H]	115.3
bromo	O=C(O)c1ccnc(Br)c1	O=C(O)c1[c]c(Br)ncc1 + [H]	115.5
trifluoromethyl	O=C(O)c1ccnc(C(F)(F)F)c1	O=C(O)c1[c]c(C(F)(F)F)ncc1 + [H]	115.6
chloro	O=C(O)c1ccnc(Cl)c1	O=C(O)c1[c]c(Cl)ncc1 + [H]	115.7
acetoxy	CC(=O)Oc1cc(C(=O)O)ccn1	CC(=O)Oc1[c]c(C(=O)O)ccn1 + [H]	115.8
cyano	N#Cc1cc(C(=O)O)ccn1	N#Cc1[c]c(C(=O)O)ccn1 + [H]	115.9
methoxycarbonyl	COC(=O)c1cc(C(=O)O)ccn1	COC(=O)c1[c]c(C(=O)O)ccn1 + [H]	116.1
fluoro	O=C(O)c1ccnc(F)c1	O=C(O)c1[c]c(F)ncc1 + [H]	116.3
formyl	O=Cc1cc(C(=O)O)ccn1	O=Cc1[c]c(C(=O)O)ccn1 + [H]	116.5
methylsulfonyl	CS(=O)(=O)c1cc(C(=O)O)ccn1	CS(=O)(=O)c1[c]c(C(=O)O)ccn1 + [H]	117.1

**Hydrolysis of the C(=O)-O bond with O**

substituent	molecule	product	reaction enthalpy (kcal/mol)
nitro	CP(C)(=O)CC(=O)OC[N+](=O)[O-]	CP(C)(=O)CC(=O)O + O=[N+]([O-])CO	0.2
chloro	CP(C)(=O)CC(=O)OCCl	CP(C)(=O)CC(=O)O + OCCl	0.4
acetyl	CC(=O)COC(=O)CP(C)(C)=O	CC(=O)CO + CP(C)(=O)CC(=O)O	2.3
H	COC(=O)CP(C)(C)=O	CO + CP(C)(=O)CC(=O)O	4.1
benzyl	CP(C)(=O)CC(=O)OCCc1ccccc1	CP(C)(=O)CC(=O)O + OCCc1ccccc1	4.6
acetamido	CC(=O)NCOC(=O)CP(C)(C)=O	CC(=O)NCO + CP(C)(=O)CC(=O)O	4.7
carbamoyl	CP(C)(=O)CC(=O)OCC(N)=O	CP(C)(=O)CC(=O)O + NC(=O)CO	6.2